# Computed dissociation curves (gas phase, molecules kept rigid in the shapes that they have in contact, zero with the same shapes far apart, ±0.004 eV)

## COC and OCCO, O···H

{"distance_angstrom": 1.45, "interaction_energy_ev": -0.083}
{"distance_angstrom": 1.65, "interaction_energy_ev": -0.301}
{"distance_angstrom": 1.85, "interaction_energy_ev": -0.347}
{"distance_angstrom": 2.05, "interaction_energy_ev": -0.323}
{"distance_angstrom": 2.25, "interaction_energy_ev": -0.277}
{"distance_angstrom": 2.55, "interaction_energy_ev": -0.207}
{"distance_angstrom": 2.85, "interaction_energy_ev": -0.150}
{"distance_angstrom": 3.35, "interaction_energy_ev": -0.089}
{"distance_angstrom": 3.85, "interaction_energy_ev": -0.056}
{"distance_angstrom": 4.85, "interaction_energy_ev": -0.025}
{"distance_angstrom": 5.85, "interaction_energy_ev": -0.012}
{"distance_angstrom": 7.85, "interaction_energy_ev": -0.005}

## CNC and c1ccc2ccccc2c1, C···C

{"distance_angstrom": 3.08, "interaction_energy_ev": -0.092}
{"distance_angstrom": 3.28, "interaction_energy_ev": -0.187}
{"distance_angstrom": 3.48, "interaction_energy_ev": -0.209}
{"distance_angstrom": 3.68, "interaction_energy_ev": -0.197}
{"distance_angstrom": 3.88, "interaction_energy_ev": -0.172}
{"distance_angstrom": 4.18, "interaction_energy_ev": -0.132}
{"distance_angstrom": 4.48, "interaction_energy_ev": -0.099}
{"distance_angstrom": 4.98, "interaction_energy_ev": -0.060}
{"distance_angstrom": 5.48, "interaction_energy_ev": -0.038}
{"distance_angstrom": 6.48, "interaction_energy_ev": -0.017}
{"distance_angstrom": 7.48, "interaction_energy_ev": -0.009}
{"distance_angstrom": 9.48, "interaction_energy_ev": -0.003}

## NC=O and [SiH4], O···Si

{"distance_angstrom": 2.67, "interaction_energy_ev": -0.058}
{"distance_angstrom": 2.87, "interaction_energy_ev": -0.114}
{"distance_angstrom": 3.07, "interaction_energy_ev": -0.128}
{"distance_angstrom": 3.27, "interaction_energy_ev": -0.120}
{"distance_angstrom": 3.47, "interaction_energy_ev": -0.103}
{"distance_angstrom": 3.77, "interaction_energy_ev": -0.077}
{"distance_angstrom": 4.07, "interaction_energy_ev": -0.055}
{"distance_angstrom": 4.57, "interaction_energy_ev": -0.031}
{"distance_angstrom": 5.07, "interaction_energy_ev": -0.018}
{"distance_angstrom": 6.07, "interaction_energy_ev": -0.006}
{"distance_angstrom": 7.07, "interaction_energy_ev": -0.003}
{"distance_angstrom": 9.07, "interaction_energy_ev": -0.001}

## CC(=O)[O-] and CC(=O)O, O···H

{"distance_angstrom": 0.97, "interaction_energy_ev": -0.283}
{"distance_angstrom": 1.17, "interaction_energy_ev": -1.332}
{"distance_angstrom": 1.37, "interaction_energy_ev": -1.526}
{"distance_angstrom": 1.57, "interaction_energy_ev": -1.435}
{"distance_angstrom": 1.77, "interaction_energy_ev": -1.258}
{"distance_angstrom": 2.07, "interaction_energy_ev": -0.984}
{"distance_angstrom": 2.37, "interaction_energy_ev": -0.760}
{"distance_angstrom": 2.87, "interaction_energy_ev": -0.503}
{"distance_angstrom": 3.37, "interaction_energy_ev": -0.348}
{"distance_angstrom": 4.37, "interaction_energy_ev": -0.185}
{"distance_angstrom": 5.37, "interaction_energy_ev": -0.107}
{"distance_angstrom": 7.37, "interaction_energy_ev": -0.045}

## C=C=CCO and c1cc[nH]c1, O···H

{"distance_angstrom": 1.61, "interaction_energy_ev": -0.211}
{"distance_angstrom": 1.81, "interaction_energy_ev": -0.352}
{"distance_angstrom": 2.01, "interaction_energy_ev": -0.384}
{"distance_angstrom": 2.21, "interaction_energy_ev": -0.367}
{"distance_angstrom": 2.41, "interaction_energy_ev": -0.332}
{"distance_angstrom": 2.71, "interaction_energy_ev": -0.271}
{"distance_angstrom": 3.01, "interaction_energy_ev": -0.217}
{"distance_angstrom": 3.51, "interaction_energy_ev": -0.146}
{"distance_angstrom": 4.01, "interaction_energy_ev": -0.097}
{"distance_angstrom": 5.01, "interaction_energy_ev": -0.042}
{"distance_angstrom": 6.01, "interaction_energy_ev": -0.019}
{"distance_angstrom": 8.01, "interaction_energy_ev": -0.006}

## CC(=O)NC=O and NC=O, H···O

{"distance_angstrom": 1.43, "interaction_energy_ev": -0.210}
{"distance_angstrom": 1.63, "interaction_energy_ev": -0.482}
{"distance_angstrom": 1.83, "interaction_energy_ev": -0.541}
{"distance_angstrom": 2.03, "interaction_energy_ev": -0.510}
{"distance_angstrom": 2.23, "interaction_energy_ev": -0.447}
{"distance_angstrom": 2.53, "interaction_energy_ev": -0.347}
{"distance_angstrom": 2.83, "interaction_energy_ev": -0.265}
{"distance_angstrom": 3.33, "interaction_energy_ev": -0.172}
{"distance_angstrom": 3.83, "interaction_energy_ev": -0.117}
{"distance_angstrom": 4.83, "interaction_energy_ev": -0.061}
{"distance_angstrom": 5.83, "interaction_energy_ev": -0.036}
{"distance_angstrom": 7.83, "interaction_energy_ev": -0.017}